Bond lengths and angles, computed (isolated molecules, atoms numbered as in the SMILES, hydrogens last)

CC(C)CNC(=O)CO

| bond | length (Å) |
| --- | --- |
| C1-C2 | 1.522 |
| C2-C3 | 1.522 |
| C2-C4 | 1.526 |
| C4-N5 | 1.452 |
| N5-C6 | 1.347 |
| C6=O7 | 1.222 |
| C6-C8 | 1.521 |
| C8-O9 | 1.397 |

| angle | value (degrees) |
| --- | --- |
| C1-C2-C3 | 111.1 |
| C1-C2-C4 | 111.3 |
| C3-C2-C4 | 109.1 |
| C2-C4-N5 | 113.8 |
| C4-N5-C6 | 121.6 |
| N5-C6-O7 | 123.4 |
| N5-C6-C8 | 116.6 |
| O7-C6-C8 | 120.0 |
| C6-C8-O9 | 109.8 |

CC(C)CNC(=O)COC(F)(F)F

| bond | length (Å) |
| --- | --- |
| C1-C2 | 1.522 |
| C2-C3 | 1.522 |
| C2-C4 | 1.526 |
| C4-N5 | 1.451 |
| N5-C6 | 1.345 |
| C6=O7 | 1.219 |
| C6-C8 | 1.515 |
| C8-O9 | 1.436 |
| O9-C10 | 1.341 |
| C10-F11 | 1.320 |
| C10-F12 | 1.335 |
| C10-F13 | 1.335 |

| angle | value (degrees) |
| --- | --- |
| C1-C2-C3 | 111.1 |
| C1-C2-C4 | 109.4 |
| C3-C2-C4 | 111.2 |
| C2-C4-N5 | 113.3 |
| C4-N5-C6 | 121.0 |
| N5-C6-O7 | 124.8 |
| N5-C6-C8 | 116.6 |
| O7-C6-C8 | 118.6 |
| C6-C8-O9 | 110.1 |
| C8-O9-C10 | 115.1 |
| O9-C10-F11 | 108.2 |
| O9-C10-F12 | 112.4 |
| O9-C10-F13 | 112.4 |
| F11-C10-F12 | 108.5 |